# Enthalpies of isomers (computed, isolated molecules, 298.15 K)

## C9H7BrO (±0.5 kcal/mol)

| isomer | ΔH relative to the lowest isomer listed (kcal/mol) |
| --- | --- |
| C=Cc1cc(Br)cc(C=O)c1 | 0.0 |
| C#Cc1ccc(Br)c(OC)c1 | 34.0 |

## C11H18O2 (±0.2 kcal/mol)

| isomer | ΔH relative to the lowest isomer listed (kcal/mol) |
| --- | --- |
| C=C(C)[C@H]1CC[C@@H](C(=O)OC)CC1 | 0.0 |
| C=C(C)[C@H]1CC[C@H](C(=O)OC)CC1 | 0.5 |

## C5H6F2O3 (±0.5 kcal/mol)

| isomer | ΔH relative to the lowest isomer listed (kcal/mol) |
| --- | --- |
| CC(=O)OC(=O)CC(F)F | 0.0 |
| O=C(O)CCC(=O)C(F)F | 2.9 |
| O=C(O)/C=C/[C@@H](O)C(F)F | 12.7 |
| CC(=O)OCC(=O)C(F)F | 14.8 |
| O=C(O)[C@@H](O)/C=C/C(F)F | 15.2 |
| COC(=O)CC(=O)C(F)F | 16.7 |

## C8H11NO4 (±0.2 kcal/mol)

| isomer | ΔH relative to the lowest isomer listed (kcal/mol) |
| --- | --- |
| C=CC/C=N/OC(=O)CCC(=O)O | 0.0 |
| C=CC/C=N\OC(=O)CCC(=O)O | 0.4 |

## C16H31NO (±0.3 kcal/mol)

| isomer | ΔH relative to the lowest isomer listed (kcal/mol) |
| --- | --- |
| CC(C)(C)[C@@H]1CCCC[C@H]1OCN1CCCCC1 | 0.0 |
| CC(C)(C)[C@@H]1CCCC[C@@H]1OCN1CCCCC1 | 1.5 |

## C11H18F2OS (±0.2 kcal/mol)

| isomer | ΔH relative to the lowest isomer listed (kcal/mol) |
| --- | --- |
| CC[C@@]12OCCC[C@H]1SCC[C@@H]2C(F)F | 0.0 |
| CC[C@@]12OCCC[C@H]1SCC[C@H]2C(F)F | 0.6 |
| CC[C@@]12OCCC[C@@H]1SCC[C@H]2C(F)F | 2.9 |
| CC[C@@]12OCCC[C@@H]1SCC[C@@H]2C(F)F | 4.0 |

## C11H15NO (±0.6 kcal/mol)

| isomer | ΔH relative to the lowest isomer listed (kcal/mol) |
| --- | --- |
| NC/C=C/c1cccc(CCO)c1 | 0.0 |
| NCc1cccc(/C=C/CCO)c1 | 0.3 |

## C12H22N4O2 (±0.3 kcal/mol)

| isomer | ΔH relative to the lowest isomer listed (kcal/mol) |
| --- | --- |
| NC[C@@H]1CC[C@@](O)(CN)C[C@@H](CN)N1C#CC=O | 0.0 |
| NC[C@@H]1CC[C@](O)(CN)C[C@H](CN)N1C#CC=O | 3.3 |
| NC[C@@H]1CC[C@](O)(CN)C[C@@H](CN)N1C#CC=O | 3.9 |
| NC[C@@H]1CC[C@@](O)(CN)C[C@H](CN)N1C#CC=O | 5.4 |